Calculated positions (Å), a molecule relaxed and distorted. Atoms in the order of the SMILES, hydrogens last

CN(C)[C@H]1CCC=C[C@@H]1C(F)F

Relaxed:
atom x y z
C1 -1.514 2.126 0.462
N2 -0.412 1.263 0.848
C3 0.807 2.043 0.986
C4 -0.284 0.106 -0.043
C5 0.398 0.372 -1.385
C6 0.252 -0.838 -2.299
C7 0.609 -2.106 -1.583
C8 0.700 -2.197 -0.255
C9 0.421 -1.046 0.674
C10 -0.395 -1.500 1.863
F11 0.278 -2.467 2.551
F12 -1.569 -2.059 1.454
H13 -1.626 2.915 1.204
H14 -1.369 2.605 -0.517
H15 -2.437 1.551 0.432
H16 1.076 2.590 0.073
H17 1.643 1.403 1.260
H18 0.668 2.771 1.784
H19 -1.305 -0.229 -0.251
H20 -0.027 1.259 -1.857
H21 1.460 0.568 -1.218
H22 0.883 -0.724 -3.182
H23 -0.776 -0.906 -2.668
H24 0.803 -2.986 -2.184
H25 0.976 -3.137 0.204
H26 1.367 -0.688 1.095
H27 -0.630 -0.691 2.549

2.642 eV higher:
atom x y z
C1 -1.514 2.126 0.462
N2 -0.412 1.263 0.848
C3 0.807 2.043 0.986
C4 -0.284 0.106 -0.043
C5 0.398 0.372 -1.385
C6 0.252 -0.838 -2.299
C7 0.551 -1.842 -1.402
C8 0.700 -2.197 -0.255
C9 0.421 -1.046 0.674
C10 -0.395 -1.500 1.863
F11 0.278 -2.467 2.551
F12 -1.569 -2.059 1.454
H13 -1.626 2.915 1.204
H14 -1.369 2.605 -0.517
H15 -2.437 1.551 0.432
H16 1.076 2.590 0.073
H17 1.643 1.403 1.260
H18 0.668 2.771 1.784
H19 -1.305 -0.229 -0.251
H20 -0.027 1.259 -1.857
H21 1.460 0.568 -1.218
H22 0.883 -0.724 -3.182
H23 -0.776 -0.906 -2.668
H24 0.803 -2.986 -2.184
H25 0.976 -3.137 0.204
H26 1.367 -0.688 1.095
H27 -0.630 -0.691 2.549